## Conformers, computed (isolated molecules, atoms numbered as in the SMILES, hydrogens last, ±0.4 kJ/mol)

### NC(=O)[C@]1(C(F)(F)F)C[C@@H](OC(F)(F)F)OC[C@H]1O

conformer: shape | relative energy (kJ/mol)
1: H20-N1-C2-O3 -166°; N1-C2-C4-C5 -59°; C2-C4-C5-F6 -165°; C9-C10-O11-C12 -146°; C10-O11-C12-F13 -174°; C2 on C4 axial; C5 on C4 equatorial; O11 on C10 equatorial; O19 on C18 axial; hydrogen bond O19-H···O16 2.28 Å | 0.00
2: H20-N1-C2-O3 12°; N1-C2-C4-C5 79°; C2-C4-C5-F6 -173°; C9-C10-O11-C12 -148°; C10-O11-C12-F13 66°; C2 on C4 axial; C5 on C4 equatorial; O11 on C10 equatorial; O19 on C18 axial | 9.18
3: H20-N1-C2-O3 -165°; N1-C2-C4-C5 -61°; C2-C4-C5-F6 74°; C9-C10-O11-C12 -147°; C10-O11-C12-F13 -175°; C2 on C4 axial; C5 on C4 equatorial; O11 on C10 equatorial; O19 on C18 axial | 11.92

### NC(=O)[C@]1(C(F)(F)F)C[C@@H](OC(F)(F)F)OC[C@@H]1O

1: H20-N1-C2-O3 171°; N1-C2-C4-C5 -81°; C2-C4-C5-F6 -56°; C9-C10-O11-C12 -150°; C10-O11-C12-F13 -58°; C2 on C4 axial; C5 on C4 equatorial; O11 on C10 equatorial; O19 on C18 equatorial; hydrogen bond N1-H···O19 1.97 Å | 0.00
2: H20-N1-C2-O3 167°; N1-C2-C4-C5 69°; C2-C4-C5-F6 -77°; C9-C10-O11-C12 -175°; C10-O11-C12-F13 -78°; C2 on C4 equatorial; C5 on C4 axial; O11 on C10 axial; O19 on C18 axial; hydrogen bond O19-H···O3 1.88 Å | 5.17
3: H20-N1-C2-O3 9°; N1-C2-C4-C5 77°; C2-C4-C5-F6 53°; C9-C10-O11-C12 -152°; C10-O11-C12-F13 62°; hydrogen bond O19-H···O3 1.87 Å | 9.98
4: H20-N1-C2-O3 -178°; N1-C2-C4-C5 -55°; C2-C4-C5-F6 -172°; C9-C10-O11-C12 -172°; C10-O11-C12-F13 -80° | 12.06
5: H20-N1-C2-O3 5°; N1-C2-C4-C5 67°; C2-C4-C5-F6 51°; C9-C10-O11-C12 -149°; C10-O11-C12-F13 -55°; hydrogen bond O19-H···O3 1.91 Å | 18.43

### CO[C@]1(C)C[C@H]2OCC[C@H]2C[C@H]1O

1: C1-O2-C3-C4 -57°; C11-C12-O13-H31 53°; hydrogen bond O13-H···O7 1.87 Å | 0.00
2: C1-O2-C3-C4 49°; C11-C12-O13-H31 -175° | 4.70
3: C1-O2-C3-C4 61°; C11-C12-O13-H31 -166° | 7.91
4: C1-O2-C3-C4 -63°; C11-C12-O13-H31 -54° | 9.23
5: C1-O2-C3-C4 47°; C11-C12-O13-H31 -70° | 11.87